# Computed enthalpies of isomers of C7H9BrO2 (isolated molecules, 298.15 K, ±0.2 kcal/mol)

isomer: enthalpy above the lowest of these (kcal/mol)
O=C(O)C/C=C/[C@@H]1C[C@H]1Br: 0.0
O=C(O)C/C=C/[C@@H]1C[C@@H]1Br: 0.1
O=C(O)C/C=C\[C@@H]1C[C@H]1Br: 1.2
O=C(O)C/C=C\[C@@H]1C[C@@H]1Br: 2.1